**Calculated conformers (isolated molecules, atoms numbered as in the SMILES, hydrogens last, ±0.4 kJ/mol)**

C1C[C@H]2CSC[C@@H]3CCNNC[C@]23C1:

conformer: shape | relative energy (kJ/mol)
1: differs in other angles | 0.0
2: C2 on C3 equatorial; C8 on C7 axial; C12 on C13 equatorial; C14 on C13 axial | 2.1
3: C2 on C3 axial; C8 on C7 equatorial; C12 on C13 axial; C14 on C13 equatorial | 2.7
4: differs in other angles | 7.3
5: differs in other angles | 10.2

O=C(Cc1ccc(C(F)(F)F)cc1)O/N=C/S:

1: O1-C2-C3-C4 87°; C2-C3-C4-C5 117°; C6-C7-C8-F9 105°; O1-C2-O14-N15 -3°; C2-O14-N15-C16 180° | 0.0
2: O1-C2-C3-C4 -87°; C2-C3-C4-C5 -114°; C6-C7-C8-F9 -32°; O1-C2-O14-N15 2°; C2-O14-N15-C16 -180° | 0.1
3: O1-C2-C3-C4 -52°; C2-C3-C4-C5 68°; C6-C7-C8-F9 -39°; O1-C2-O14-N15 -2°; C2-O14-N15-C16 175° | 1.2
4: O1-C2-C3-C4 -100°; C2-C3-C4-C5 -121°; C6-C7-C8-F9 139°; O1-C2-O14-N15 -179°; C2-O14-N15-C16 -174° | 1.4

O=C(Cc1ccc(C(F)(F)F)cc1)O/N=C\S:

1: O1-C2-C3-C4 -98°; C2-C3-C4-C5 -117°; C6-C7-C8-F9 -87°; O1-C2-O14-N15 -179°; C2-O14-N15-C16 -177° | 0.0
2: O1-C2-C3-C4 98°; C2-C3-C4-C5 119°; C6-C7-C8-F9 -83°; O1-C2-O14-N15 179°; C2-O14-N15-C16 175° | 0.0
3: O1-C2-C3-C4 151°; C2-C3-C4-C5 -78°; C6-C7-C8-F9 -24°; O1-C2-O14-N15 2°; C2-O14-N15-C16 -168° | 0.8
4: O1-C2-C3-C4 147°; C2-C3-C4-C5 -79°; C6-C7-C8-F9 154°; O1-C2-O14-N15 3°; C2-O14-N15-C16 -167° | 0.8
5: O1-C2-C3-C4 0°; C2-C3-C4-C5 -89°; C6-C7-C8-F9 152°; O1-C2-O14-N15 -180°; C2-O14-N15-C16 180° | 1.9

O=C(NC(F)(F)c1cc(O)c(Br)c2c(CO)occ12)N1CCCC1:

1: O1-C2-N3-C4 -12°; C2-N3-C4-F5 -69°; N3-C4-C7-C8 -132°; C8-C9-O10-H27 179°; C13-C14-C15-O16 94° | 0.0
2: O1-C2-N3-C4 -10°; C2-N3-C4-F5 -63°; N3-C4-C7-C8 40°; C8-C9-O10-H27 -180°; C13-C14-C15-O16 -81° | 2.1
3: O1-C2-N3-C4 12°; C2-N3-C4-F5 63°; N3-C4-C7-C8 -39°; C8-C9-O10-H27 180°; C13-C14-C15-O16 -83° | 7.8
4: O1-C2-N3-C4 -13°; C2-N3-C4-F5 -53°; N3-C4-C7-C8 112°; C8-C9-O10-H27 180°; C13-C14-C15-O16 -89° | 8.7
5: O1-C2-N3-C4 -9°; C2-N3-C4-F5 -63°; N3-C4-C7-C8 -113°; C8-C9-O10-H27 3°; C13-C14-C15-O16 -90° | 15.9

CC(=O)/C=C/C=C\c1ccc(N)cc1:

1: C1-C2-C4-C5 0°; C4-C5-C6-C7 175°; C6-C7-C8-C9 144°; C10-C11-N12-H24 26° | 0.0
2: C1-C2-C4-C5 -1°; C4-C5-C6-C7 -175°; C6-C7-C8-C9 39°; C10-C11-N12-H24 -157° | 0.2
3: C1-C2-C4-C5 178°; C4-C5-C6-C7 -174°; C6-C7-C8-C9 -147°; C10-C11-N12-H24 27° | 1.9
4: C1-C2-C4-C5 0°; C4-C5-C6-C7 -180°; C6-C7-C8-C9 -90°; C10-C11-N12-H24 -27° | 8.7
5: C1-C2-C4-C5 1°; C4-C5-C6-C7 -34°; C6-C7-C8-C9 -38°; C10-C11-N12-H24 158° | 19.0

CC(=O)/C=C\C=C\c1ccc(N)cc1:

1: C1-C2-C4-C5 -180°; C4-C5-C6-C7 180°; C6-C7-C8-C9 -2°; C10-C11-N12-H24 157° | 0.0
2: C1-C2-C4-C5 0°; C4-C5-C6-C7 -179°; C6-C7-C8-C9 -179°; C10-C11-N12-H24 25° | 9.4
3: C1-C2-C4-C5 -42°; C4-C5-C6-C7 -37°; C6-C7-C8-C9 -7°; C10-C11-N12-H24 158° | 26.1
4: C1-C2-C4-C5 -39°; C4-C5-C6-C7 -39°; C6-C7-C8-C9 169°; C10-C11-N12-H24 -157° | 26.2